A distorted molecule: calculated positions (Å) and forces (eV/Å, ±0.009); atoms in the order of the SMILES, hydrogens last

## CSC[C@@H](N)Cl

Energy above the relaxed shape: 0.76 eV

{"atoms": ["C", "S", "C", "C", "N", "Cl", "H", "H", "H", "H", "H", "H", "H", "H"],
 "positions": [[-0.12, 0.78, -2.07], [1.06, -0.13, -1.1], [-0.06, -0.98, 0.01], [-0.27, -0.36, 1.28], [0.97, -0.07, 2.0], [-1.43, 1.13, 1.17], [-0.51, 1.64, -1.54], [0.49, 1.23, -2.94], [-0.91, 0.14, -2.57], [0.29, -2.0, 0.23], [-1.11, -1.17, -0.49], [-0.89, -0.98, 2.08], [1.47, 0.57, 1.35], [0.85, 0.44, 2.88]],
 "forces": [[0.28, 0.79, -2.44], [0.11, -0.31, -0.19], [-2.25, -2.43, -2.33], [-1.35, 0.39, 6.31], [-0.33, 0.99, -1.65], [0.5, -0.21, -0.23], [-0.37, -0.27, 0.14], [-0.74, -0.76, 1.18], [0.82, 0.64, 0.89], [0.31, 0.48, -0.29], [2.11, 0.58, 0.72], [1.06, 0.88, -2.27], [0.18, -0.39, 0.69], [-0.34, -0.38, -0.54]]}